A distorted molecule: calculated positions (Å) and forces (eV/Å, ±0.009); atoms in the order of the SMILES, hydrogens last

**C/C(=C\[S@](C)=O)Cc1ccccc1**

Energy above the relaxed shape: 1.850 eV

atom x y z Fx Fy Fz
C1 1.596 -1.088 -0.281 -0.157 3.144 0.334
C2 0.438 -0.581 0.675 0.711 -2.359 -5.227
C3 0.589 -0.037 1.809 3.360 1.568 3.300
S4 2.188 0.488 2.519 0.603 0.197 -1.385
C5 2.126 -0.445 4.026 0.643 -1.927 -1.374
O6 2.103 1.945 2.822 -0.412 -0.534 0.185
C7 -0.939 -0.805 0.115 -1.064 -3.654 2.821
C8 -1.295 -0.039 -1.059 0.320 -0.218 -0.605
C9 -1.171 1.322 -1.008 0.117 1.339 -1.271
C10 -1.414 2.056 -2.144 -1.823 -0.243 -3.956
C11 -1.842 1.325 -3.381 0.335 2.176 1.146
C12 -1.973 -0.100 -3.370 -0.150 4.778 -3.774
C13 -1.636 -0.679 -2.242 -0.024 -4.415 2.573
H14 1.475 -0.539 -1.300 0.017 -1.364 1.560
H15 1.521 -2.157 -0.328 0.116 -0.433 -0.409
H16 2.601 -0.742 0.113 -1.167 -0.695 -0.361
H17 -0.153 0.276 2.433 -2.311 0.804 1.388
H18 3.051 -0.288 4.571 -0.292 0.355 0.285
H19 1.205 -0.253 4.492 -0.896 0.419 1.214
H20 2.123 -1.524 3.692 -0.002 1.019 0.307
H21 -1.671 -0.690 0.953 0.399 0.680 -0.498
H22 -1.117 -1.955 0.009 0.682 1.764 -0.557
H23 -0.771 1.912 -0.229 0.162 -0.122 1.432
H24 -1.424 3.192 -2.207 0.329 -1.737 0.294
H25 -2.041 1.997 -4.289 0.228 -1.422 1.331
H26 -2.209 -0.548 -4.343 0.005 -0.304 0.847
H27 -1.709 -1.805 -2.246 0.272 1.187 0.399